Calculated positions (pm), relaxed positions (pm), forces (nN, ±0.014) and work on the way back, half of force times distance (zJ), distorted molecules. Atoms in the order of the SMILES, hydrogens last

## CS(=O)(=O)N[C@@H](B(O)O)C(=O)O

{"atoms": ["C", "S", "O", "O", "N", "C", "B", "O", "O", "C", "O", "O", "H", "H", "H", "H", "H", "H", "H", "H"],
 "positions": [[256.9, -82.3, -105.9], [194.7, 43.9, -0.4], [199.3, -5.2, 134.0], [258.8, 165.9, -37.4], [36.3, 57.4, -43.4], [-67.2, 22.1, 51.9], [-196.3, 115.4, 35.3], [-315.9, 83.1, 88.0], [-186.8, 237.8, -33.2], [-107.7, -122.8, 52.6], [-197.8, -164.5, 121.9], [-36.9, -202.3, -28.2], [362.1, -93.9, -81.1], [245.1, -49.8, -208.8], [201.8, -173.8, -87.0], [20.4, 146.6, -88.4], [-33.2, 39.8, 154.9], [-313.5, -4.9, 128.2], [-256.7, 285.2, -36.8], [-73.0, -291.2, -16.3]],
 "relaxed_positions": [[256.9, -82.3, -105.9], [194.7, 43.9, -0.4], [199.3, -5.2, 134.0], [258.8, 165.9, -37.4], [36.3, 57.4, -43.4], [-67.2, 22.1, 51.9], [-196.3, 115.4, 35.3], [-315.9, 83.1, 88.0], [-177.3, 231.3, -32.6], [-107.7, -122.8, 52.6], [-197.8, -164.5, 121.9], [-36.9, -202.3, -28.2], [362.1, -93.9, -81.1], [245.1, -49.8, -208.8], [201.8, -173.8, -87.0], [20.4, 146.6, -88.4], [-33.2, 39.8, 154.9], [-313.5, -4.9, 128.2], [-256.7, 285.2, -36.8], [-73.0, -291.2, -16.3]],
 "forces": [[0.008, 0.004, 0.011], [0.11, -0.034, 0.046], [-0.038, 0.01, -0.036], [-0.011, 0.02, -0.01], [-0.036, 0.046, -0.027], [-0.04, 0.524, -0.191], [-1.018, 2.698, -1.125], [0.215, -0.397, 0.131], [12.948, -10.588, 1.648], [-0.128, -0.159, -0.032], [0.053, 0.047, -0.021], [0.014, 0.085, 0.026], [-0.022, 0.002, -0.004], [0.005, 0.001, -0.007], [-0.007, -0.007, -0.004], [-0.003, 0.032, -0.03], [-0.01, 0.019, -0.008], [-0.046, 0.026, 0.015], [-11.989, 7.675, -0.388], [-0.003, -0.005, 0.003]],
 "work": [[0.0], [0.0], [0.0], [0.0], [0.0], [0.0], [0.0], [0.0], [96.0], [0.0], [0.0], [0.0], [0.0], [0.0], [0.0], [0.0], [0.0], [0.0], [0.0], [0.0]]}

Sum of the work: 96 zJ. Energy above the relaxed shape: 85 zJ

## CN(C)[C@@H]1O[C@H]1[C@@H]1CO1

{"atoms": ["C", "N", "C", "C", "O", "C", "C", "C", "O", "H", "H", "H", "H", "H", "H", "H", "H", "H", "H", "H"],
 "positions": [[-147.4, -159.9, -46.5], [-55.4, -127.2, 63.5], [-115.5, -162.7, 190.3], [18.3, -19.0, 66.4], [-47.7, 110.2, 57.3], [38.5, 66.0, -50.0], [163.9, 153.2, -57.7], [183.2, 252.1, -168.6], [240.9, 119.7, -168.6], [-194.5, -250.6, -46.4], [-223.7, -77.5, -51.1], [-89.2, -158.7, -135.1], [-47.1, -153.9, 277.2], [-160.6, -260.2, 195.5], [-203.7, -91.8, 215.9], [98.0, -18.2, 146.9], [-14.5, 46.9, -137.8], [216.2, 170.2, 30.8], [234.9, 336.7, -157.8], [92.9, 253.9, -235.4]],
 "relaxed_positions": [[-142.7, -157.6, -46.5], [-52.8, -140.1, 66.3], [-120.7, -163.1, 193.1], [19.1, -19.4, 68.9], [-51.6, 107.7, 57.6], [39.7, 68.2, -45.6], [162.0, 151.6, -57.1], [175.9, 246.4, -167.4], [245.6, 121.4, -168.8], [-192.7, -253.5, -35.7], [-219.0, -79.1, -52.2], [-86.2, -159.7, -139.4], [-50.1, -150.1, 274.9], [-158.2, -265.2, 195.8], [-204.6, -94.1, 208.2], [93.2, -17.1, 148.1], [-6.6, 44.0, -140.7], [214.5, 171.5, 35.6], [238.9, 333.5, -154.9], [96.0, 254.8, -239.9]],
 "forces": [[1.625, 7.032, 0.186], [-4.17, -8.907, 1.165], [-2.09, 2.927, 2.615], [4.316, 4.438, 0.91], [-0.421, 0.584, 0.067], [2.13, 3.305, 3.332], [-2.969, -0.936, -3.021], [-7.496, -7.299, -0.701], [2.444, 1.087, -1.238], [-1.452, -3.779, 1.573], [0.507, -1.238, -0.383], [0.607, 0.303, -1.674], [-0.072, 0.011, -1.188], [0.338, -0.881, -0.832], [1.905, -1.227, -0.638], [-1.547, -0.099, -1.602], [-0.626, -0.424, -2.373], [1.14, 0.119, 2.434], [3.98, 4.355, 0.586], [1.852, 0.627, 0.782]],
 "work": [[12.0], [54.0], [9.0], [2.0], [0.0], [12.0], [3.0], [48.0], [7.0], [13.0], [2.0], [4.0], [1.0], [2.0], [3.0], [3.0], [2.0], [5.0], [2.0], [1.0]]}

Sum of the work: 184 zJ. Energy above the relaxed shape: 181 zJ

## CC#C[C@@H](CO)CC(C)=O

{"atoms": ["C", "C", "C", "C", "C", "O", "C", "C", "C", "O", "H", "H", "H", "H", "H", "H", "H", "H", "H", "H", "H", "H"],
 "positions": [[86.1, -269.8, 184.4], [91.1, -186.3, 91.9], [87.3, -78.6, -0.1], [70.7, -3.2, -104.6], [-53.5, -41.3, -194.7], [-76.5, 48.4, -294.1], [53.3, 132.6, -60.6], [-79.6, 162.5, 1.2], [-78.8, 167.9, 143.4], [-173.3, 201.4, -68.1], [59.3, -214.8, 293.2], [172.2, -305.5, 203.9], [24.9, -356.7, 191.1], [169.3, -18.5, -157.8], [-141.1, -69.4, -142.7], [-33.4, -143.3, -262.5], [-129.0, 120.1, -268.1], [62.4, 210.3, -164.7], [157.8, 148.1, -2.5], [-171.3, 197.9, 190.4], [-53.3, 91.4, 174.7], [-15.8, 255.0, 201.0]],
 "relaxed_positions": [[85.6, -272.8, 204.3], [80.3, -178.2, 93.2], [77.1, -100.5, 0.9], [67.1, -7.1, -111.4], [-52.2, -46.3, -200.3], [-77.3, 48.8, -301.1], [58.6, 139.8, -64.4], [-74.5, 171.0, 0.3], [-81.4, 170.2, 150.2], [-172.4, 193.2, -68.4], [67.8, -222.4, 299.1], [183.1, -321.0, 209.3], [10.1, -350.3, 192.5], [157.9, -14.7, -171.6], [-140.3, -61.3, -137.5], [-29.5, -140.9, -249.1], [-125.9, 120.5, -258.6], [68.8, 203.6, -152.0], [140.7, 159.9, 4.4], [-182.9, 189.2, 183.6], [-46.5, 73.3, 186.3], [-13.7, 245.7, 190.2]],
 "forces": [[-8.259, -5.142, 17.397], [-1.528, 25.463, -26.263], [0.743, -22.474, 21.992], [-0.942, 1.517, -11.433], [3.442, -6.216, -4.147], [1.384, -0.196, -3.151], [5.784, 7.901, -4.283], [0.388, 4.312, -2.75], [-6.143, 23.156, -0.879], [0.685, -1.373, 0.567], [0.737, -1.83, -3.664], [10.426, -4.326, 2.538], [-1.93, -0.752, -1.361], [-1.761, 1.187, -0.81], [-1.365, 0.201, 2.064], [0.109, 3.519, 3.505], [-1.786, 2.385, 1.676], [-0.535, -3.467, 4.883], [-4.632, 0.898, -0.826], [-1.365, -0.701, -0.779], [7.453, -20.793, 9.221], [-0.907, -3.271, -3.496]],
 "work": [[183.0], [94.0], [253.0], [38.0], [29.0], [10.0], [52.0], [21.0], [32.0], [6.0], [-1.0], [97.0], [11.0], [18.0], [6.0], [28.0], [6.0], [41.0], [42.0], [14.0], [267.0], [33.0]]}

Sum of the work: 1279 zJ. Energy above the relaxed shape: 1250 zJ

## CC#C[C@@H](N)C(=O)NCC(C)=O

{"atoms": ["C", "C", "C", "C", "N", "C", "O", "N", "C", "C", "C", "O", "H", "H", "H", "H", "H", "H", "H", "H", "H", "H", "H", "H"],
 "positions": [[-172.5, 149.4, 456.2], [-137.9, 77.4, 337.8], [-106.9, -6.0, 234.2], [-85.2, -75.1, 112.2], [-197.9, -61.6, 17.5], [39.5, -35.4, 47.3], [125.3, -34.8, 110.7], [30.7, -37.1, -84.3], [146.3, -16.0, -168.7], [120.7, -32.6, -305.2], [228.3, -8.5, -393.0], [10.5, -60.5, -340.3], [-276.3, 177.7, 470.7], [-92.0, 241.2, 440.2], [-133.0, 106.1, 547.0], [-90.2, -189.4, 141.3], [-251.2, 15.8, 21.0], [-288.3, -114.5, 52.4], [-45.0, -63.9, -136.7], [232.8, -91.0, -117.4], [184.0, 79.2, -139.3], [250.1, 85.6, -401.9], [204.7, -41.0, -497.8], [324.4, -74.0, -372.1]],
 "relaxed_positions": [[-164.3, 154.5, 450.5], [-142.7, 71.3, 332.6], [-121.8, 2.3, 236.0], [-102.5, -78.5, 115.2], [-213.1, -71.0, 19.6], [31.8, -43.6, 48.9], [133.0, -26.0, 114.2], [28.1, -38.5, -85.6], [148.5, -18.6, -160.5], [122.2, -35.2, -308.4], [239.7, -11.9, -399.3], [12.4, -64.8, -349.8], [-269.4, 181.1, 460.6], [-106.4, 246.3, 443.7], [-133.7, 101.7, 540.7], [-91.7, -183.2, 144.5], [-245.2, 24.8, 13.0], [-291.3, -125.0, 54.2], [-57.1, -62.0, -134.2], [226.0, -89.4, -129.9], [190.7, 80.9, -142.9], [266.2, 93.8, -397.4], [214.1, -41.1, -500.6], [326.6, -67.8, -364.7]],
 "forces": [[4.924, 4.525, 0.116], [2.753, -11.623, -13.177], [-4.109, 11.242, 14.439], [-7.105, -3.893, 0.098], [-3.471, -8.083, 0.788], [-22.22, -4.282, -14.256], [27.498, 2.58, 16.959], [3.926, 2.085, -4.149], [3.935, -3.136, 11.192], [-0.961, -0.69, -0.49], [4.516, -10.678, -5.514], [-3.808, -1.161, -1.911], [0.193, 0.413, -0.533], [-4.1, -2.125, 1.352], [-0.19, -0.857, 0.277], [1.414, 3.195, -1.394], [-1.106, 7.693, 0.2], [4.376, -0.249, -0.942], [-4.132, -0.879, -0.942], [-2.815, 2.72, -3.111], [1.191, 1.55, -0.709], [2.587, 8.737, -0.033], [-0.385, 0.358, 1.516], [-2.912, 2.558, 0.227]],
 "work": [[31.0], [63.0], [90.0], [68.0], [65.0], [92.0], [147.0], [-4.0], [54.0], [1.0], [61.0], [8.0], [4.0], [26.0], [1.0], [7.0], [31.0], [-6.0], [23.0], [31.0], [7.0], [57.0], [-4.0], [6.0]]}

Sum of the work: 859 zJ. Energy above the relaxed shape: 874 zJ

## C[S@@](=O)c1ccc(N)[nH]1

{"atoms": ["C", "S", "O", "C", "C", "C", "C", "N", "N", "H", "H", "H", "H", "H", "H", "H", "H"],
 "positions": [[99.8, -233.8, -134.5], [151.8, -63.5, -152.7], [87.2, -3.7, -273.2], [75.3, 20.2, -13.8], [98.3, 22.6, 116.3], [-5.2, 80.3, 180.9], [-93.8, 110.1, 75.4], [-220.8, 180.1, 87.8], [-47.4, 66.0, -37.7], [137.5, -285.9, -223.4], [141.6, -270.6, -48.2], [-2.1, -233.0, -137.9], [196.3, -28.2, 167.2], [-7.0, 111.1, 284.8], [-257.0, 192.4, 184.3], [-223.1, 262.0, 39.5], [-90.8, 73.1, -125.1]],
 "relaxed_positions": [[99.2, -229.7, -137.0], [153.9, -59.3, -155.3], [78.5, -5.2, -271.6], [71.6, 7.3, -14.7], [102.0, 15.8, 118.9], [-6.6, 83.4, 181.3], [-98.3, 113.5, 82.8], [-223.7, 176.2, 86.8], [-50.6, 65.5, -35.4], [138.8, -285.3, -221.8], [138.4, -269.1, -43.4], [-9.6, -230.7, -137.4], [191.5, -20.9, 166.1], [-15.4, 109.5, 285.3], [-254.3, 189.3, 182.0], [-223.3, 265.9, 40.3], [-92.2, 73.9, -126.8]],
 "forces": [[1.87, 1.709, -3.851], [2.403, 1.831, 0.516], [-0.66, -0.708, 0.486], [2.286, -4.048, -6.119], [9.917, -4.746, 4.919], [-3.393, 2.269, 0.061], [-5.319, 3.627, 7.443], [1.032, -5.363, 2.675], [-0.872, 0.893, -0.783], [0.11, 0.256, 0.438], [1.255, -1.416, 3.185], [-4.56, -0.532, 0.348], [-4.072, 2.449, -2.207], [-0.617, -0.134, -0.531], [1.415, -0.486, -1.964], [-0.11, 4.256, -2.347], [-0.689, 0.146, -2.269]],
 "work": [[8.0], [6.0], [4.0], [25.0], [41.0], [6.0], [46.0], [8.0], [0.0], [0.0], [5.0], [17.0], [20.0], [3.0], [5.0], [7.0], [2.0]]}

Sum of the work: 201 zJ. Energy above the relaxed shape: 203 zJ

## COC(=O)OCCO

{"atoms": ["C", "O", "C", "O", "O", "C", "C", "O", "H", "H", "H", "H", "H", "H", "H", "H"],
 "positions": [[-243.9, 88.9, 150.1], [-102.5, 110.1, 140.8], [-46.2, 53.5, 35.0], [-105.3, -9.5, -49.8], [83.9, 77.2, 38.6], [160.8, 31.4, -74.8], [179.1, -119.3, -79.9], [82.3, -186.8, -156.5], [-294.3, 132.1, 64.2], [-274.3, 138.6, 241.5], [-265.8, -17.4, 155.1], [114.5, 67.0, -166.7], [256.5, 80.6, -60.4], [183.6, -157.1, 22.8], [267.5, -138.3, -123.2], [-3.4, -149.4, -133.1]],
 "relaxed_positions": [[-243.9, 88.9, 150.1], [-102.5, 110.1, 140.8], [-46.2, 53.5, 35.0], [-105.3, -9.5, -49.8], [83.9, 77.2, 38.6], [160.8, 31.4, -74.8], [179.1, -119.3, -79.9], [82.3, -186.8, -156.5], [-294.3, 132.1, 64.2], [-274.3, 138.6, 241.5], [-265.8, -17.4, 155.1], [114.5, 67.0, -166.7], [256.5, 80.6, -60.4], [183.6, -157.1, 22.8], [275.2, -140.0, -126.9], [-3.4, -149.4, -133.1]],
 "forces": [[-0.036, -0.008, 0.039], [0.023, 0.001, -0.021], [-0.048, -0.021, 0.016], [0.02, 0.018, 0.01], [0.039, 0.041, -0.038], [-0.095, -0.027, 0.107], [-4.893, 1.146, 2.465], [-0.176, -0.013, -0.031], [0.001, 0.004, -0.009], [0.011, -0.007, -0.023], [0.001, 0.008, -0.001], [-0.016, 0.017, -0.002], [0.012, -0.004, -0.003], [-0.091, 0.028, 0.079], [5.229, -1.142, -2.573], [0.014, -0.039, -0.018]],
 "work": [[0.0], [0.0], [0.0], [0.0], [0.0], [0.0], [0.0], [0.0], [0.0], [0.0], [0.0], [0.0], [0.0], [0.0], [26.0], [0.0]]}

Sum of the work: 26 zJ. Energy above the relaxed shape: 24 zJ